Reaction thermochemistry (calculated, isolated molecules, 298.15 K, machine-learned potential, ±0.7 kcal/mol):

reaction: ΔH (kcal/mol), ΔG (kcal/mol)
N#CC(O)(CCCO)[N+](=O)[O-] + ClCl (chlorine) = N#CC(O)(CC(Cl)CO)[N+](=O)[O-] + Cl (hydrogen chloride): -27.9, -28.2
N#CC(O)(CCCO)[N+](=O)[O-] = N#CC(=CCCO)[N+](=O)[O-] + O (water): 10.6, -2.4
N#CC(O)(CCN)c1ccc(F)cc1 + C (methane) = C#N (hydrogen cyanide) + CC(O)(CCN)c1ccc(F)cc1: 5.7, 5.6
N#CC(O)(CCN)c1ccc(F)cc1 + C (methane) = CC#N (acetonitrile) + NCCC(O)c1ccc(F)cc1: 1.8, 0.1
N#CC(O)(CCO)CC1CCC1 + ClCl (chlorine) = N#CC(O)(CCO)CC1CC(Cl)C1 + Cl (hydrogen chloride): -31.2, -30.5
N#CC(O)(CCO)CC1CCC1 = N#CC(=CC1CCC1)CCO + O (water): 8.3, -4.0
N#CC(O)(CCO)c1ccc(Cl)cc1 + ClCl (chlorine) = N#CC(O)(c1ccc(Cl)cc1)C(Cl)CO + Cl (hydrogen chloride): -27.5, -26.4
N#CC(O)(CCO)c1ccc(Cl)cc1 + O (water) = NC(=O)C(O)(CCO)c1ccc(Cl)cc1: -23.1, -11.3
N#CC(O)(CCl)CC(=O)O + O (water) = NC(=O)C(O)(CCl)CC(=O)O: -24.7, -13.1
N#CC(O)(CCl)CC(=O)O + C (methane) = CCC(=O)O (propionic acid) + N#CC(O)CCl: 6.5, 3.3
N#CC(O)(CF)Cc1ccc(C(F)(F)F)cc1 + ClCl (chlorine) = N#CC(O)(CF)C(Cl)c1ccc(C(F)(F)F)cc1 + Cl (hydrogen chloride): -27.2, -26.3
N#CC(O)(CF)Cc1ccc(C(F)(F)F)cc1 + O (water) = NC(=O)C(O)(CF)Cc1ccc(C(F)(F)F)cc1: -25.1, -13.3
N#CC(O)(CN)CCO = N#CC(O)(CN)CC=O + [H][H] (hydrogen): 19.6, 10.9
N#CC(O)(CN)CCO = C=CC(O)(C#N)CN + O (water): 11.4, 0.1
N#CC(O)(CN)C[SiH3] + O (water) = NCC(O)(C[SiH3])C(N)=O: -22.7, -11.0
N#CC(O)(CN)C[SiH3] + ClCl (chlorine) = N#CC(O)(C[SiH3])C(N)Cl + Cl (hydrogen chloride): -31.6, -30.8